# Computed bonds broken and formed (isolated molecules, 298.15 K, bond dissociation enthalpies in kcal/mol, ±0.6 kcal/mol)

CC(=O)OC(CC#N)Cc1ccc(N)cc1 + [H][H] (hydrogen) -> CC=O (acetaldehyde) + N#CCC(O)Cc1ccc(N)cc1: ΔH 8.7 kcal/mol
  broken: C-O in CC(=O)OC(CC#N)Cc1ccc(N)cc1 101.0, H-H in [H][H] (hydrogen) 104.1
  formed: C-H in CC=O (acetaldehyde) 89.1, O-H in N#CCC(O)Cc1ccc(N)cc1 107.3

O=[N+]([O-])OCC(F)(F)F + [H][H] (hydrogen) -> CO[N+](=O)[O-] (methyl nitrate) + FC(F)F (fluoroform): ΔH -8.2 kcal/mol
  broken: C-C in O=[N+]([O-])OCC(F)(F)F 94.5, H-H in [H][H] (hydrogen) 104.1
  formed: C-H in CO[N+](=O)[O-] (methyl nitrate) 100.2, C-H in FC(F)F (fluoroform) 106.6